Electron affinities of radicals (calculated, isolated molecules, 298.15 K, ±2 kJ/mol)

radical: anion | electron affinity (kJ/mol)
N#CN1COC(OC[C](C=NO)S(N)(=O)=O)C1: N#CN1COC(OC[C-](C=NO)S(N)(=O)=O)C1 | 252
N#CN1COC(OCC(C=N[O])S(N)(=O)=O)C1: N#CN1COC(OCC(C=N[O-])S(N)(=O)=O)C1 | 242
N#CN1COC(OCC(C=NO)S([NH])(=O)=O)C1: N#CN1COC(OCC(C=NO)S([NH-])(=O)=O)C1 | 367
N#C[N]C12NCCCCC1CCC2OC(F)(F)F: N#C[N-]C12NCCCCC1CCC2OC(F)(F)F | 287
N#C[N]Cc1nnns1: N#C[N-]Cc1nnns1 | 338
N#C[N]Nc1nnon1: N#C[N-]Nc1nnon1 | 275
N#CN[N]c1nnon1: N#CN[N-]c1nnon1 | 286
N#C[N]S(=O)(=O)C1CC1: N#C[N-]S(=O)(=O)C1CC1 | 404
N#CNS(=O)(=O)[C]1CC1: N#CNS(=O)(=O)[C-]1CC1 | 281
N#C[N]c1cc(OC(=O)c2ccccc2)ccc1B(O)O: N#C[N-]c1cc(OC(=O)c2ccccc2)ccc1B(O)O | 287
N#CNc1cc(OC(=O)c2ccccc2)ccc1B([O])O: N#CNc1cc(OC(=O)c2ccccc2)ccc1B([O-])O | 393
N#C[N]c1nc[nH]n1: N#C[N-]c1nc[nH]n1 | 288
N#CNC1=N[N]C=N1: N#CNc1nc[n-]n1 | 341
N#COCC([N]c1cnc[nH]1)C1CC1CSc1ccccc1: N#COCC([N-]c1cnc[nH]1)C1CC1CSc1ccccc1 | 211
N#COCC(NC1=CN=C[N]1)C1CC1CSc1ccccc1: N#COCC(Nc1cnc[n-]1)C1CC1CSc1ccccc1 | 228
N#COCC1CCC[N]C1: N#COCC1CCC[N-]C1 | 128